A relaxed molecule: calculated positions (Å); atoms in the order of the SMILES, hydrogens last

33
C13H17NO2
C 0.360 -4.446 0.102
O 1.276 -3.396 0.341
C 0.767 -2.235 0.830
C -0.579 -2.020 1.108
C -0.988 -0.781 1.604
C -0.080 0.244 1.834
C -0.524 1.595 2.335
C -0.598 2.595 1.196
O 0.110 3.573 1.121
N -1.622 2.328 0.277
C -1.360 1.926 -0.899
C -0.016 1.643 -1.503
C 0.268 2.686 -2.583
C -0.002 0.229 -2.080
C 1.269 0.008 1.547
C 1.692 -1.212 1.052
H -0.139 -4.752 1.023
H -0.389 -4.156 -0.637
H 0.947 -5.273 -0.283
H -1.313 -2.794 0.949
H -2.036 -0.620 1.814
H -1.512 1.518 2.788
H 0.175 1.991 3.067
H -2.213 1.775 -1.563
H 0.745 1.723 -0.726
H 1.221 2.473 -3.067
H -0.508 2.670 -3.350
H 0.311 3.686 -2.155
H -0.184 -0.516 -1.305
H -0.768 0.123 -2.850
H 0.964 0.019 -2.536
H 1.993 0.795 1.717
H 2.734 -1.398 0.832

SMILES: COc1ccc(CC(=O)/N=C\C(C)C)cc1